Calculated reaction thermochemistry (gas phase, 298.15 K, ±0.7 kcal/mol)

reaction                                                                                      heat of reaction (kcal/mol)
C=Cc1cc(C=O)no1 + BrBr (bromine) -> O=Cc1cc(C(Br)CBr)on1                                      -23.4
COc1cnc(C2CC2)cn1 + ClCl (chlorine) -> COc1cnc(C2CC2)c(Cl)n1 + Cl (hydrogen chloride)         -29.9
CC(=N)OCc1ccncc1 + O[N+](=O)[O-] (nitric acid) -> CC(=N)OCc1ccnc([N+](=O)[O-])c1 + O (water)  -29.1